Conformers (computed, gas phase, atoms numbered as in the SMILES, hydrogens last, from a machine-learned potential, ±0.1 kcal/mol)

CC(C)[C@H]1C[C@H]([C@H](O)CCO)[C@@H](C(C)(C)C)[C@H]2CC[C@H](Cl)[C@@H]2CN1:

| conformer | shape | ΔE (kcal/mol) |
| --- | --- | --- |
| 1 | C1-C2-C4-C5 -72°; C5-C6-C7-O8 171°; C6-C7-O8-H37 -83°; C6-C7-C9-C10 51°; C7-C9-C10-O11 59°; hydrogen bond O8-H···O11 1.93 Å | 0.00 |
| 2 | C1-C2-C4-C5 -73°; C5-C6-C7-O8 163°; C6-C7-O8-H37 -166°; C6-C7-C9-C10 -180°; C7-C9-C10-O11 -64°; hydrogen bond O8-H···O11 1.92 Å | 0.76 |
| 3 | C1-C2-C4-C5 163°; C5-C6-C7-O8 171°; C6-C7-O8-H37 -84°; C6-C7-C9-C10 53°; C7-C9-C10-O11 57°; hydrogen bond O8-H···O11 1.92 Å | 1.23 |
| 4 | C1-C2-C4-C5 59°; C5-C6-C7-O8 164°; C6-C7-O8-H37 -163°; C6-C7-C9-C10 -176°; C7-C9-C10-O11 -65°; hydrogen bond O8-H···O11 1.89 Å | 1.42 |
| 5 | C1-C2-C4-C5 59°; C5-C6-C7-O8 77°; C6-C7-O8-H37 -168°; C6-C7-C9-C10 -170°; C7-C9-C10-O11 -63°; hydrogen bond O8-H···O11 1.92 Å | 3.19 |

CC(C)[C@H]1C[C@](C)(Cl)[C@@]2(F)[C@H](C)CCS[C@]23NCC[C@]3(F)[C@H]1S:

| conformer | shape | ΔE (kcal/mol) |
| --- | --- | --- |
| 1 | C1-C2-C4-C5 74°; C20-C22-S23-H51 65° | 0.00 |
| 2 | C1-C2-C4-C5 68°; C20-C22-S23-H51 -89° | 1.27 |
| 3 | C1-C2-C4-C5 165°; C20-C22-S23-H51 57° | 1.81 |
| 4 | C1-C2-C4-C5 165°; C20-C22-S23-H51 -153° | 2.95 |
| 5 | C1-C2-C4-C5 -60°; C20-C22-S23-H51 57° | 3.57 |